Reaction enthalpies from bond strengths (computed, isolated molecules, 298.15 K, bond dissociation enthalpies in kJ/mol, ±2 kJ/mol)

CC#CN(OC(C)=O)C(=O)O + methane, C -> CC(=O)ON(C)C(=O)O + propyne, C#CC
Broken: N-C in CC#CN(OC(C)=O)C(=O)O 444.9, C-H in methane, C 438.0
Formed: N-C in CC(=O)ON(C)C(=O)O 335.2, C-H in propyne, C#CC 558.1
ΔH = 882.9 - 893.3 = -10.4 kJ/mol

O=C(CBr)CBr + bromine, BrBr -> O=C(Br)CBr + BrCBr
Broken: C-C in O=C(CBr)CBr 336.7, Br-Br in bromine, BrBr 192.5
Formed: C-Br in O=C(Br)CBr 275.5, C-Br in BrCBr 274.0
ΔH = 529.2 - 549.5 = -20.3 kJ/mol